# Computed conformers (gas phase, atoms numbered as in the SMILES, hydrogens last, ±0.1 kcal/mol)

## N#Cc1ccc(N[C@@H]([SiH3])C(=O)O)cc1

conformer	shape	relative energy (kcal/mol)
1	C5-C6-N7-C8 -16°; C6-N7-C8-Si9 92°; N7-C8-C10-O11 -4°; C8-C10-O12-H22 179°	0.00
2	C5-C6-N7-C8 -19°; C6-N7-C8-Si9 171°; N7-C8-C10-O11 -25°; C8-C10-O12-H22 177°	0.39
3	C5-C6-N7-C8 -158°; C6-N7-C8-Si9 153°; N7-C8-C10-O11 165°; C8-C10-O12-H22 4°	2.24
4	C5-C6-N7-C8 166°; C6-N7-C8-Si9 93°; N7-C8-C10-O11 175°; C8-C10-O12-H22 -178°	2.80

## NC(=O)[C@@H](N)C(=O)O

conformer	shape	relative energy (kcal/mol)
1	H9-N1-C2-O3 -8°; N1-C2-C4-N5 -174°; C2-C4-N5-H12 -123°; C2-C4-C6-O7 61°; C4-C6-O8-H14 0°; hydrogen bond N1-H···O7 2.07 Å; hydrogen bond N5-H···O3 2.07 Å; hydrogen bond O8-H···N5 1.86 Å	0.00
2	H9-N1-C2-O3 3°; N1-C2-C4-N5 3°; C2-C4-N5-H12 128°; C2-C4-C6-O7 -139°; C4-C6-O8-H14 -12°; hydrogen bond N5-H···O7 2.13 Å; hydrogen bond O8-H···O3 1.75 Å	0.25
3	H9-N1-C2-O3 4°; N1-C2-C4-N5 24°; C2-C4-N5-H12 85°; C2-C4-C6-O7 -91°; C4-C6-O8-H14 -176°	4.91
4	H9-N1-C2-O3 -3°; N1-C2-C4-N5 -174°; C2-C4-N5-H12 84°; C2-C4-C6-O7 67°; C4-C6-O8-H14 179°; hydrogen bond N1-H···O7 2.13 Å	5.55
5	H9-N1-C2-O3 -7°; N1-C2-C4-N5 -155°; C2-C4-N5-H12 -37°; C2-C4-C6-O7 25°; C4-C6-O8-H14 -177°; hydrogen bond N1-H···O7 1.95 Å	6.41